Calculated geometry (gas phase, Å, at the energy minimum)

CCO[C@H]1NC[C@@H](S(N)(=O)=O)C[C@H]1O, C7H16N2O4S:

Rotational constants (GHz): 1.040, 0.362, 0.331

30
C7H16N2O4S
C -0.598 -0.770 -3.711
S -0.922 2.068 2.100
H -1.353 -0.390 0.635
C 1.115 -1.057 -0.467
N 1.767 0.186 -0.160
N -1.442 1.499 3.554
C 0.564 -0.686 -2.753
H -2.436 1.325 3.546
H -1.376 -0.067 -3.421
H -0.739 -2.646 -0.305
O -2.046 2.101 1.217
H -1.156 2.112 4.304
H 1.001 0.318 -2.774
H 1.429 2.153 0.429
H -0.954 -0.902 2.281
C -0.536 -0.536 1.344
H 0.942 0.710 2.334
C 0.422 -1.583 0.783
C 0.854 1.246 0.255
H 1.876 -1.767 -0.804
H 2.366 0.492 -0.912
H -0.271 -0.530 -4.721
O 0.089 -0.980 -1.452
H 1.351 -1.400 -3.025
O -0.139 3.238 2.349
C 0.187 0.790 1.549
H 1.194 -1.813 1.517
H 0.080 1.458 -0.490
H -1.019 -1.774 -3.712
O -0.248 -2.794 0.510

CCO[C@H]1NC[C@@H](S(N)(=O)=O)C[C@@H]1O, C7H16N2O4S:

Rotational constants (GHz): 0.948, 0.397, 0.337

30
C7H16N2O4S
N 0.896 1.253 0.755
O 0.624 -2.914 -0.854
H 0.645 -0.851 1.025
C -0.473 1.517 0.373
H -3.636 0.158 2.278
C 1.297 -0.134 0.516
S 1.686 -2.070 -1.304
H -0.704 2.548 0.661
H 2.003 0.212 -1.489
C -0.147 -0.047 -1.548
H 1.057 2.418 -1.180
O 3.025 -2.247 -0.832
O 0.279 2.347 -1.744
H 2.314 -0.271 0.874
H -0.641 0.432 2.814
H -2.831 -0.120 3.829
H -0.877 -0.753 -1.152
H -1.568 1.567 -1.470
C -1.570 0.739 2.321
H 2.653 -2.340 -3.281
O -1.435 0.638 0.915
H 1.030 -2.784 -3.301
H -1.767 1.782 2.596
C -2.707 -0.157 2.747
N 1.722 -2.141 -2.946
C 1.233 -0.380 -0.990
C -0.549 1.369 -1.142
H 1.083 1.529 1.708
H -2.503 -1.185 2.456
H -0.140 -0.114 -2.635

O=C1[C@@H](F)CC[C@H]1c1ccc(F)cc1, C11H10F2O:

Rotational constants (GHz): 1.644, 0.362, 0.350

24
C11H10F2O
H 1.342 -1.072 3.308
H 1.945 0.643 -3.263
C 0.575 -0.534 2.772
H 0.420 -1.572 -3.441
H 1.413 -0.861 0.834
C -1.467 0.766 2.836
H -2.256 1.217 3.419
C 0.963 0.970 -1.319
F 2.343 -0.815 -1.927
H -0.412 -0.016 -3.536
H -2.198 1.436 0.939
H -1.125 1.117 -1.108
H -1.584 -1.174 -1.688
C -0.465 0.058 3.469
F -0.497 -0.060 4.806
C -0.358 0.405 -0.784
C 0.186 -0.664 -2.892
H -0.049 -1.722 -1.021
C 0.600 -0.410 1.390
C -1.422 0.881 1.450
C -0.537 -0.910 -1.561
C -0.397 0.295 0.713
O 1.547 1.936 -0.910
C 1.432 0.085 -2.484

CNc1cn[nH]c1, C4H7N3:

Rotational constants (GHz): 7.602, 1.981, 1.593

14
C4H7N3
H 2.103 2.034 -0.948
H -0.817 -0.494 -1.620
N -1.668 -1.487 0.066
C 1.268 1.340 -0.983
H -0.050 -0.665 2.619
H 0.361 1.888 -1.263
C 0.046 -0.177 0.429
C -0.788 -0.658 -0.559
C -0.429 -0.776 1.617
H -2.414 -2.010 -0.349
H 1.231 1.300 1.071
N 1.154 0.664 0.294
N -1.474 -1.566 1.386
H 1.475 0.606 -1.761

CC(C)(C)CSCC(N)=O, C7H15NOS:

Rotational constants (GHz): 1.904, 0.626, 0.576

25
C7H15NOS
C -1.293 1.955 -1.076
C 0.942 -1.983 2.133
H 0.283 1.148 -3.155
H -2.051 1.815 -0.305
C 0.743 1.024 -2.175
H -0.418 -1.365 -1.472
C 0.398 0.652 0.234
O 1.331 -3.054 1.707
H -1.873 -0.692 -0.716
H -0.762 2.887 -0.872
C -0.456 -1.481 1.802
N 1.673 -1.195 2.955
H 1.162 -0.128 0.187
C -0.327 0.775 -1.112
H 2.610 -1.479 3.175
H 0.909 1.591 0.452
C -1.087 -0.503 -1.448
H 1.361 -0.263 3.161
S -0.647 0.308 1.679
H -0.772 -1.978 0.890
H 1.440 0.187 -2.232
H -1.800 2.060 -2.036
H -1.124 -1.794 2.605
H -1.556 -0.414 -2.428
H 1.313 1.928 -1.953

C=CCC[C@H](C)N(C)C, C8H17N:

Rotational constants (GHz): 2.137, 1.066, 0.932

26
C8H17N
H -0.510 2.362 -1.907
C 2.224 -0.286 0.399
H -0.881 0.827 2.662
C -0.538 1.363 -1.464
H -2.741 1.282 -1.412
H 1.388 -2.696 -0.161
C -0.163 0.137 0.746
H -3.021 -0.843 -2.538
C 0.690 -2.107 0.433
C -2.035 -0.437 -2.364
N 0.863 -0.703 0.120
H -1.186 -1.014 -2.706
C -0.269 1.485 0.036
H 0.131 -0.609 2.774
H 0.253 0.770 -1.924
H 2.905 -0.866 -0.224
H 0.864 0.969 2.476
H 0.644 2.062 0.198
C 0.003 0.338 2.252
H -1.104 -0.392 0.574
H 2.359 0.765 0.151
H 0.868 -2.347 1.493
H -1.075 2.052 0.510
C -1.865 0.735 -1.751
H -0.323 -2.415 0.176
H 2.519 -0.434 1.448